**Enthalpies of isomers (computed, isolated molecules, 298.15 K)**

C2H3F2NO (±0.16 kcal/mol):

isomer: relative enthalpy (kcal/mol)
O/N=C\C(F)F: 2.3
O/N=C/C(F)F: 0.0

C12H17BN6O3 (±0.3 kcal/mol):

CC(C)[C@]1(Nc2ccnnn2)c2[nH]cnc2C[C@@H]1OB(O)O: 0.0
CC(C)[C@]1(Nc2ccnnn2)c2[nH]cnc2C[C@H]1OB(O)O: 3.4

C5H6S (±0.16 kcal/mol):

CC#C/C=C/S: 2.5
CC#C/C=C\S: 0.0

C3H4ClF3O (±0.4 kcal/mol):

OC[C@H](Cl)C(F)(F)F: 0.0
FC(F)(F)COCCl: 7.4

C12H16BrNO (±0.7 kcal/mol):

CC(C)(C)c1cccc(NC(=O)CBr)c1: 3.1
CC(C)(C)CNC(=O)c1cccc(Br)c1: 2.6
CC(C)(C)[C@H](Br)NC(=O)c1ccccc1: 0.0
CC(=O)Nc1cc(Br)cc(C(C)(C)C)c1: 1.3
CC(C)(C)c1cccc(C(=O)NCBr)c1: 2.6
CC(C)(C)CC(=O)Nc1cccc(Br)c1: 2.8

C5H8N2 (±0.3 kcal/mol):

N#C[C@H]1C[C@H]1CN: 5.7
C=C[C@](C)(N)C#N: 0.0

C15H17FN2O4S2 (±0.3 kcal/mol):

CS[C@H]1[C@H](NC(=O)c2ccc(C(=O)O)c(O)c2)CC[C@@]2(S)N[C@@]12F: 0.9
CS[C@H]1[C@H](NC(=O)c2ccc(C(=O)O)c(O)c2)CC[C@]2(S)N[C@]12F: 0.0

C9H15F2NO2S (±0.2 kcal/mol):

C[C@H]1CCS[C@@]1(C(=O)O)N(C)CC(F)F: 1.2
C[C@H]1CCS[C@]1(C(=O)O)N(C)CC(F)F: 0.0